**Electron affinities of radicals (computed, isolated molecules, 298.15 K, ±2 kJ/mol)**

radical: anion, electron affinity (kJ/mol)
- CC(C)CC=Cc1cccc([S])c1: CC(C)CC=Cc1cccc([S-])c1, 233
- [NH]N1CCOC(O)C1: [NH-]N1CCOC(O)C1, 59
- NN1CCOC([O])C1: NN1CCOC([O-])C1, 240
- [CH2]C(=O)C=NOC(=O)CC=O: [CH2-]C(=O)C=NOC(=O)CC=O, 260
- CC(=O)C=NOC(=O)[CH]C=O: CC(=O)C=NOC(=O)[CH-]C=O, 327
- [CH2]C(=O)Oc1cccc(C(=O)CCO)c1: [CH2-]C(=O)Oc1cccc(C(=O)CCO)c1, 258
- CC(=O)Oc1cccc(C(=O)[CH]CO)c1: CC(=O)Oc1cccc(C(=O)[CH-]CO)c1, 241
- CC(=O)Oc1cccc(C(=O)CC[O])c1: CC(=O)Oc1cccc(C(=O)CC[O-])c1, 248
- [CH2]C(=O)NCOC(=O)C(O)C1CC1: [CH2-]C(=O)NCOC(=O)C(O)C1CC1, 202
- CC(=O)[N]COC(=O)C(O)C1CC1: CC(=O)[N-]COC(=O)C(O)C1CC1, 320
- CC(=O)NCOC(=O)[C](O)C1CC1: CC(=O)NCOC(=O)[C-](O)C1CC1, 154
- CC(=O)NCOC(=O)C([O])C1CC1: CC(=O)NCOC(=O)C([O-])C1CC1, 260